# Proton affinities (calculated, gas phase, 298.15 K, from a machine-learned potential, ±2 kJ/mol)

## CN(C)Cc1cccc(OS(C)(=O)=O)c1

ion formed,atom,proton affinity (kJ/mol)
C[NH+](C)Cc1cccc(OS(C)(=O)=O)c1,N,969.7
CN(C)Cc1cccc(OS(C)(=O)=[OH+])c1,O,808.0
CN(C)Cc1cccc([OH+]S(C)(=O)=O)c1,O,752.6

## OCCCCCS

ion formed,atom,proton affinity (kJ/mol)
[OH2+]CCCCCS,O,853.8
OCCCCC[SH2+],S,808.1

## COC(=O)c1ccc2c(N)c[nH]c2c1

ion formed,atom,proton affinity (kJ/mol)
COC(=O)c1ccc2c([NH3+])c[nH]c2c1,N,895.9
COC(=[OH+])c1ccc2c(N)c[nH]c2c1,O,890.2

## CSCNC(=O)COC(C)=O

ion formed,atom,proton affinity (kJ/mol)
CSCNC(=[OH+])COC(C)=O,O,896.8
C[SH+]CNC(=O)COC(C)=O,S,866.0

## CC(C)c1nc(Cl)cs1

ion formed,atom,proton affinity (kJ/mol)
CC(C)c1[nH+]c(Cl)cs1,N,907.7

## O=CC1NCCCCN1

ion formed,atom,proton affinity (kJ/mol)
O=CC1NCCCC[NH2+]1,N,951.9